# Computed conformers (isolated molecules, atoms numbered as in the SMILES, hydrogens last, ±0.1 kcal/mol)

## CCO[C@]1(C)SCS[C@]2(C(=O)Nc3nnsn3)SCC[C@H](NO)[C@H]21

conformer: shape, ΔE (kcal/mol)
1: C1-C2-O3-C4 168°; C2-O3-C4-C5 43°; S8-C9-C10-O11 164°; C9-C10-N12-C13 -174°; C10-N12-C13-N14 30°; hydrogen bond O23-H···O3 2.12 Å, 0.00
2: C1-C2-O3-C4 169°; C2-O3-C4-C5 158°; S8-C9-C10-O11 162°; C9-C10-N12-C13 -178°; C10-N12-C13-N14 -172°; hydrogen bond O23-H···O3 2.24 Å, 3.40
3: C1-C2-O3-C4 -160°; C2-O3-C4-C5 -177°; S8-C9-C10-O11 162°; C9-C10-N12-C13 -173°; C10-N12-C13-N14 -42°; O3 on C4 equatorial; C5 on C4 axial; C10 on C9 axial; S18 on C9 equatorial; C21 on C24 equatorial; S8 on C9 equatorial; C10 on C9 axial; N22 on C21 equatorial; C4 on C24 equatorial; hydrogen bond N22-H···O3 1.99 Å, 6.76
4: C1-C2-O3-C4 -109°; C2-O3-C4-C5 52°; S8-C9-C10-O11 164°; C9-C10-N12-C13 -170°; C10-N12-C13-N14 177°; O3 on C4 equatorial; C5 on C4 axial; C10 on C9 axial; S18 on C9 equatorial; C21 on C24 equatorial; S8 on C9 equatorial; C10 on C9 axial; N22 on C21 equatorial; C4 on C24 equatorial; hydrogen bond O23-H···O3 1.95 Å, 7.48
5: C1-C2-O3-C4 167°; C2-O3-C4-C5 47°; S8-C9-C10-O11 162°; C9-C10-N12-C13 -176°; C10-N12-C13-N14 32°, 7.60

## CCO[C@]1(C)SCS[C@]2(C(=O)Nc3nnsn3)SCC[C@H](NO)[C@@H]21

1: C1-C2-O3-C4 166°; C2-O3-C4-C5 50°; S8-C9-C10-O11 162°; C9-C10-N12-C13 -179°; C10-N12-C13-N14 -170°, 0.00
2: C1-C2-O3-C4 167°; C2-O3-C4-C5 54°; S8-C9-C10-O11 88°; C9-C10-N12-C13 171°; C10-N12-C13-N14 180°, 3.78
3: C1-C2-O3-C4 -115°; C2-O3-C4-C5 58°; S8-C9-C10-O11 11°; C9-C10-N12-C13 -176°; C10-N12-C13-N14 -163°; O3 on C4 equatorial; C5 on C4 axial; C10 on C9 axial; S18 on C9 equatorial; C21 on C24 axial; S8 on C9 axial; C10 on C9 equatorial; N22 on C21 axial; C4 on C24 equatorial, 5.31
4: C1-C2-O3-C4 -108°; C2-O3-C4-C5 56°; S8-C9-C10-O11 93°; C9-C10-N12-C13 170°; C10-N12-C13-N14 27°, 5.61
5: C1-C2-O3-C4 162°; C2-O3-C4-C5 48°; S8-C9-C10-O11 12°; C9-C10-N12-C13 -176°; C10-N12-C13-N14 -158°; O3 on C4 equatorial; C5 on C4 axial; C10 on C9 axial; S18 on C9 equatorial; C21 on C24 axial; S8 on C9 axial; C10 on C9 equatorial; N22 on C21 axial; C4 on C24 equatorial, 5.93

## CCO[C@]1(C)SCS[C@@]2(C(=O)Nc3nnsn3)SCC[C@H](NO)[C@H]21

1: C1-C2-O3-C4 168°; C2-O3-C4-C5 57°; S8-C9-C10-O11 -8°; C9-C10-N12-C13 176°; C10-N12-C13-N14 174°, 0.00
2: C1-C2-O3-C4 168°; C2-O3-C4-C5 55°; S8-C9-C10-O11 -91°; C9-C10-N12-C13 -171°; C10-N12-C13-N14 175°; hydrogen bond N22-H···O3 2.04 Å, 2.08
3: C1-C2-O3-C4 167°; C2-O3-C4-C5 161°; S8-C9-C10-O11 -161°; C9-C10-N12-C13 175°; C10-N12-C13-N14 -178°; hydrogen bond O23-H···O3 2.02 Å, 2.39

## C[C@H](OO)B(O)O

1: C1-C2-O3-O4 63°; C2-O3-O4-H12 114°; C1-C2-B5-O6 118°; C2-B5-O6-H13 0°; C2-B5-O7-H14 0°; hydrogen bond O6-H···O3 2.17 Å, 0.00
2: C1-C2-O3-O4 -70°; C2-O3-O4-H12 118°; C1-C2-B5-O6 -37°; C2-B5-O6-H13 4°; C2-B5-O7-H14 -7°, 0.62
3: C1-C2-O3-O4 172°; C2-O3-O4-H12 108°; C1-C2-B5-O6 -94°; C2-B5-O6-H13 -5°; C2-B5-O7-H14 -2°, 1.40
4: C1-C2-O3-O4 177°; C2-O3-O4-H12 91°; C1-C2-B5-O6 109°; C2-B5-O6-H13 -177°; C2-B5-O7-H14 178°; hydrogen bond O4-H···O6 2.22 Å, 2.03
5: C1-C2-O3-O4 -69°; C2-O3-O4-H12 -91°; C1-C2-B5-O6 -46°; C2-B5-O6-H13 -178°; C2-B5-O7-H14 178°; hydrogen bond O4-H···O7 2.19 Å, 2.31